Geometry (calculated, gas phase, Å, at the energy minimum)

c1ccc(CCC[C@@H]2CCCC[C@@H]3CCSC[C@H]3N2)cc1, C19H29NS

Rotational constants (GHz): 0.497, 0.133, 0.116

50
c1ccc(CCC[C@@H]2CCCC[C@@H]3CCSC[C@H]3N2)cc1
H 0.46 3.39 -2.29
C -0.64 2.00 1.53
H 0.02 -3.46 2.26
S 0.31 2.59 2.95
C 0.79 4.19 2.27
C -0.11 0.04 -1.23
H 2.90 2.22 -0.93
H 1.67 4.49 -1.66
C 1.88 1.14 -2.50
C 2.33 2.45 -1.83
H 1.98 -0.02 -0.68
H 1.12 1.36 -3.25
H 1.09 1.45 0.43
H -0.30 -7.16 0.12
H 1.45 4.64 3.01
H -1.53 1.44 -0.75
H 2.74 0.75 -3.04
H 2.40 3.48 1.03
C 0.59 3.44 -0.15
N -0.53 1.39 -0.88
H -1.54 2.61 1.41
C -1.66 -3.61 0.94
C -2.17 -2.22 1.22
C -2.31 -4.43 0.02
H -2.36 -0.28 0.34
C -1.83 -5.70 -0.28
C 1.24 3.49 -1.54
H -0.33 4.04 -0.20
C -0.40 -1.03 -0.17
H 3.04 2.92 -2.51
H 0.04 -1.98 -0.50
H 0.89 -5.71 1.74
H -0.94 0.99 1.78
H -3.25 -2.27 1.39
H 1.78 5.07 0.58
H -0.09 4.82 2.19
H 1.56 -0.95 -2.09
H 0.10 -0.76 0.76
C -0.67 -6.17 0.34
C -0.50 -4.09 1.55
C 0.18 2.02 0.24
H -2.36 -6.33 -0.98
C -1.89 -1.24 0.08
C 1.38 0.01 -1.59
C -0.01 -5.36 1.26
C 1.48 4.07 0.92
H -2.37 -1.59 -0.83
H -3.22 -4.08 -0.46
H -1.72 -1.85 2.14
H -0.67 -0.22 -2.14

N/C(CCO)=N/O, C3H8N2O2

Rotational constants (GHz): 4.108, 1.905, 1.469

15
N/C(CCO)=N/O
H -1.76 0.41 -1.00
C -0.34 1.55 -0.34
C 0.18 -0.83 0.18
H -0.40 -1.62 -1.59
H -0.68 1.68 0.69
H -0.98 -2.42 -0.24
O -1.43 1.29 -1.21
H 1.59 0.75 0.19
H 1.02 0.29 -1.42
N -0.72 -1.53 -0.63
N 0.35 -1.27 1.36
H 0.10 2.49 -0.68
C 0.72 0.45 -0.39
H 1.21 -0.85 2.96
O 1.15 -0.39 2.13

N/C(CCO)=N\O, C3H8N2O2

Rotational constants (GHz): 4.361, 1.853, 1.386

15
N/C(CCO)=N\O
N 0.20 -2.04 -0.06
C -0.91 1.55 -0.44
H -1.59 2.03 -1.14
O 1.52 -0.97 1.81
H -0.04 -2.39 -0.96
H -0.33 0.02 -1.82
C 0.13 -0.69 0.12
H -1.35 1.62 0.56
H 1.94 -0.40 2.45
C -0.75 0.09 -0.82
H 0.96 -2.51 0.41
O 0.30 2.27 -0.50
H 0.88 1.86 0.16
H -1.73 -0.39 -0.84
N 0.74 -0.06 1.06

CC(C)c1ccc2cc(Cl)oc2c1, C11H11ClO

Rotational constants (GHz): 2.280, 0.314, 0.293

24
CC(C)c1ccc2cc(Cl)oc2c1
C 1.01 -0.66 -0.33
C -0.98 0.68 -0.05
H -1.21 -1.98 2.03
H 1.83 -1.25 0.06
O 1.71 -0.93 -2.66
C -1.06 -1.03 2.55
C -0.16 0.31 -2.26
H 1.22 1.58 2.35
H 1.04 -0.90 2.18
H -1.92 1.47 -1.81
H -1.72 1.12 0.61
C 0.35 1.04 2.73
H -0.94 -1.23 3.61
H -0.52 1.68 2.60
C 0.87 -0.44 -1.69
C -1.11 0.88 -1.41
H -0.49 0.73 -4.47
C 0.08 0.27 -3.68
C 0.16 -0.29 2.00
C 1.19 -0.47 -3.84
C 0.06 -0.09 0.51
H -1.96 -0.43 2.42
Cl 2.04 -0.93 -5.23
H 0.49 0.87 3.80

CN[C@@H]1CCN[C@@H](/C=N/O)C1, C7H15N3O

Rotational constants (GHz): 2.233, 0.571, 0.502

26
CN[C@@H]1CCN[C@@H](/C=N/O)C1
H -1.29 1.80 -0.53
N -1.26 0.73 1.30
C 0.60 0.81 -0.27
C 1.15 -0.57 0.08
H 5.09 0.78 -0.86
H -1.15 -1.87 0.49
H -1.36 -0.10 -1.99
H -2.62 -0.32 -0.78
H 1.06 1.57 0.36
H 0.88 1.05 -1.30
H -3.29 0.21 1.23
C -1.54 -0.29 -0.92
H 0.92 -0.78 1.13
C -2.65 1.02 1.59
N 3.33 0.31 -0.47
H -2.78 1.09 2.67
H 0.78 -1.52 -1.67
H -3.01 1.95 1.13
H -0.68 1.37 1.82
N 0.54 -1.65 -0.69
C -0.92 0.85 -0.12
H -1.33 -2.44 -1.16
C 2.64 -0.69 -0.08
O 4.69 -0.04 -0.55
C -0.92 -1.64 -0.55
H 3.10 -1.64 0.13

CN[C@@H]1CCN[C@@H](/C=N\O)C1, C7H15N3O

Rotational constants (GHz): 1.742, 0.730, 0.580

26
CN[C@@H]1CCN[C@@H](/C=N\O)C1
H 1.73 0.73 0.57
H -1.77 -1.06 1.89
C 1.08 -0.14 0.47
H 0.83 0.60 -3.47
C -1.49 -1.30 -0.11
C 0.67 -0.35 -0.98
H 0.29 -0.74 3.43
C -0.13 0.03 1.38
H -0.68 -1.64 -2.08
H 1.04 3.00 3.10
N 0.73 1.20 3.40
H 1.65 -1.02 0.81
H -0.89 0.24 -3.24
H -2.15 -2.16 -0.14
H -0.65 0.95 1.09
C 0.30 0.15 2.81
O 0.74 2.30 2.52
H -0.35 1.91 -3.25
H 0.65 1.66 -1.20
H -2.06 -0.42 -0.44
N -0.99 -1.15 1.25
N 0.07 0.88 -1.49
C -0.08 0.90 -2.93
H 1.57 -0.62 -1.56
C -0.32 -1.51 -1.06
H 0.20 -2.43 -0.78